Heats of reaction, computed (gas phase, 298.15 K, ±0.03 eV):

reaction	type	heat of reaction (eV)	Gibbs energy of reaction (eV)	log10 K
N#Cc1cc(C2CC2)cc([N+](=O)[O-])c1 + 3 hydrogen, [H][H] ⇌ N#Cc1cc(N)cc(C2CC2)c1 + 2 water, O	reduction of the nitro group with hydrogen	-4.848	-4.709	79.6
N#Cc1cc(C2CC2)cc([N+](=O)[O-])c1 + nitric acid, O[N+](=O)[O-] ⇌ N#Cc1cc([N+](=O)[O-])cc(C2CC2)c1[N+](=O)[O-] + water, O	nitration of the aromatic ring with nitric acid	-0.859	-0.809	13.7
N#Cc1cc(C2CC2)cc([N+](=O)[O-])c1 + chlorine, ClCl ⇌ N#Cc1cc(C2CC2Cl)cc([N+](=O)[O-])c1 + hydrogen chloride, Cl	chlorination of a saturated carbon	-1.153	-1.127	19.1
N#Cc1cc(C2CC2)cc([N+](=O)[O-])c1 + water, O ⇌ NC(=O)c1cc(C2CC2)cc([N+](=O)[O-])c1	addition of water to the C≡N bond	-0.841	-0.348	5.9
N#Cc1cc(C2CC2)cc([N+](=O)[O-])c1 + chlorine, ClCl ⇌ N#Cc1cc(C2CC2)c(Cl)c([N+](=O)[O-])c1 + hydrogen chloride, Cl	chlorination of the aromatic ring	-0.904	-0.885	15.0
N#Cc1cc(C2CC2)cc([N+](=O)[O-])c1 + hydrogen, [H][H] ⇌ CC(C)c1cc(C#N)cc([N+](=O)[O-])c1	opening of the three-membered ring with hydrogen	-1.584	-1.242	21.0
N#Cc1cc(C2CC2)cc([N+](=O)[O-])c1 + chlorine, ClCl ⇌ N#Cc1cc(C2CC2)cc([N+](=O)[O-])c1Cl + hydrogen chloride, Cl	chlorination of the aromatic ring	-0.882	-0.862	14.6
N#Cc1cc(C2CC2)cc([N+](=O)[O-])c1 + methane, C ⇌ hydrogen cyanide, C#N + Cc1cc(C2CC2)cc([N+](=O)[O-])c1	exchange of groups with methane	0.276	0.228	-3.8
N#Cc1cc(C=O)cc(C(=O)O)c1 + hydrogen, [H][H] ⇌ N#Cc1cc(CO)cc(C(=O)O)c1	hydrogenation of the C=O bond	-0.684	-0.321	5.4
N#Cc1cc(C=O)cc(C(=O)O)c1 + methane, C ⇌ hydrogen cyanide, C#N + Cc1cc(C=O)cc(C(=O)O)c1	exchange of groups with methane	0.253	0.208	-3.5
N#Cc1cc(C=O)cc(C(=O)O)c1 + chlorine, ClCl ⇌ N#Cc1cc(C=O)cc(C(=O)O)c1Cl + hydrogen chloride, Cl	chlorination of the aromatic ring	-0.936	-0.910	15.4
N#Cc1cc(C=O)cc(C(=O)O)c1 + methanol, CO ⇌ COC(O)c1cc(C#N)cc(C(=O)O)c1	addition of methanol to the carbonyl group	-0.440	0.115	-1.9
N#Cc1cc(C=O)cc(C(=O)O)c1 + water, O ⇌ N#Cc1cc(C(=O)O)cc(C(O)O)c1	hydration of the carbonyl group	-0.218	0.278	-4.7
N#Cc1cc(C=O)cc(C(=O)O)c1 + hydrogen peroxide, OO ⇌ N#Cc1cc(C(=O)O)cc(C(=O)O)c1 + water, O	oxidation of the C(=O)-H group with hydrogen peroxide	-3.784	-3.721	62.9
N#Cc1cc(C=O)cc(C(=O)O)c1 + nitric acid, O[N+](=O)[O-] ⇌ N#Cc1cc(C=O)c([N+](=O)[O-])c(C(=O)O)c1 + water, O	nitration of the aromatic ring with nitric acid	-0.743	-0.676	11.4
N#Cc1cc(C=O)cc(C(=O)O)c1 + hydroxylamine, NO ⇌ N#Cc1cc(C=NO)cc(C(=O)O)c1 + water, O	oxime formation	-0.600	-0.543	9.2